## Calculated reaction thermochemistry (gas phase, 298.15 K, machine-learned potential, ±0.6 kcal/mol)

reaction: ΔH (kcal/mol)
CS(=O)c1ccc(Br)[nH]1 + ClCl ⇌ CS(=O)c1cc(Cl)c(Br)[nH]1 + Cl: -26.2
CS(=O)c1ccc(Br)[nH]1 + O[N+](=O)[O-] ⇌ CS(=O)c1[nH]c(Br)cc1[N+](=O)[O-] + O: -30.6
CS(=O)c1ccc(Br)[nH]1 + Cl ⇌ CS(=O)c1ccc(Cl)[nH]1 + Br: 1.2
CS(=O)c1ccc(Br)[nH]1 + O[N+](=O)[O-] ⇌ CS(=O)c1cc([N+](=O)[O-])c(Br)[nH]1 + O: -26.6
CS(=O)c1ccc(Br)[nH]1 + ClCl ⇌ CS(=O)c1[nH]c(Br)cc1Cl + Cl: -27.0
CS(=O)c1ccc(Br)[nH]1 + ClCl ⇌ O=S(CCl)c1ccc(Br)[nH]1 + Cl: -24.8